Calculated molecules in contact (isolated molecules, best geometry found, against the relaxed molecules far apart, machine-learned potential, ±0.4 kJ/mol)

pair	binding energy (kJ/mol)
C#CCC1CC1 with ethylene, C=C	9
CC#CF with acetone, CC(C)=O	16
C[C@@H](Cl)CF with methylamine, CN	17
Brc1cnc[nH]1 with hydrogen sulfide, S	19
COC/C=N/N with thiophene, c1ccsc1	20
COC[N+](=O)[O-] with acetamide, CC(N)=O	42
CC(=O)[C@@H](O)Br with 2-pyridone, O=c1cccc[nH]1	49
O=C=CC(=O)O with acetic acid, CC(=O)O	71

20
C#CCC1CC1 and C=C, binding energy 9 kJ/mol
C -1.8704 1.8333 0.7719
C -0.7220 1.8157 0.4053
C 0.6708 1.7538 -0.0413
C 1.1215 0.3374 -0.3088
C 1.5814 -0.5047 0.8410
C 2.5762 -0.0008 -0.1729
H -2.8809 1.8512 1.0970
H 0.7872 2.3643 -0.9384
H 1.3103 2.1960 0.7260
H 0.5703 -0.1766 -1.0836
H 1.3343 -1.5550 0.8304
H 1.5874 -0.0462 1.8194
H 3.2465 0.7890 0.1341
H 2.9995 -0.7123 -0.8645
C -1.8277 -1.8792 0.0505
C -2.2766 -1.4393 -1.1231
H -1.7926 -2.9351 0.2806
H -1.4827 -1.1894 0.8078
H -2.3109 -0.3812 -1.3435
H -2.6218 -2.1206 -1.8881

17
CC#CF and CC(C)=O, binding energy 16 kJ/mol
C -0.7134 -0.9205 2.4154
C 0.0527 -1.5303 1.3298
C 0.6799 -2.0231 0.4362
F 1.3524 -2.5349 -0.5341
H -1.6504 -1.4524 2.5651
H -0.9340 0.1174 2.1758
H -0.1489 -0.9534 3.3446
C 1.3592 1.2639 -0.9355
C -0.1158 1.1771 -0.6423
C -0.9632 0.4711 -1.6682
O -0.5969 1.6600 0.3605
H 1.8681 1.7880 -0.1333
H 1.7743 0.2619 -1.0464
H 1.5185 1.7851 -1.8801
H -0.8931 0.9917 -2.6240
H -1.9973 0.4404 -1.3406
H -0.5921 -0.5419 -1.8230

18
C[C@@H](Cl)CF and CN, binding energy 17 kJ/mol
C 2.2422 0.1659 -1.0355
C 0.8386 -0.2503 -0.6671
Cl -0.3275 0.3556 -1.8933
C 0.6504 -1.7500 -0.6215
F 1.5146 -2.2748 0.3283
H 2.3266 1.2493 -1.0685
H 2.9352 -0.2201 -0.2895
H 2.5165 -0.2353 -2.0101
H 0.5146 0.1747 0.2789
H 0.8925 -2.1988 -1.5847
H -0.3668 -1.9975 -0.3288
C -1.7708 1.5229 1.3965
N -1.9354 0.0982 1.1102
H -1.0952 1.9563 0.6608
H -2.6981 2.1016 1.3801
H -1.3142 1.6397 2.3772
H -2.3475 -0.0200 0.1942
H -2.5756 -0.3174 1.7728